Calculated positions (bohr), relaxed molecules. Atoms in no particular order

atom x y z
H1 1.610 3.439 -0.541
H2 1.847 -2.094 1.179
C3 -1.774 1.173 -0.867
C4 -3.147 3.209 -1.839
H5 8.194 -4.686 3.774
C6 6.480 -3.766 3.020
C7 2.456 -0.189 0.786
C8 0.874 1.554 -0.197
H9 -2.218 5.016 -2.071
C10 5.043 0.447 1.350
H11 -1.985 -2.762 0.169
H12 -6.443 -3.229 -1.004
C13 6.827 -1.101 2.325
H14 8.706 -0.358 2.642
O15 4.534 -4.971 2.831
C16 -6.870 0.624 -2.205
H17 -6.704 4.541 -3.246
H18 5.599 2.378 0.934
C19 -5.521 -1.422 -1.241
H20 -8.834 0.409 -2.716
C21 -5.675 2.943 -2.503
C22 -3.002 -1.156 -0.577

Bonds of each atom but hydrogen, with their lengths:
C3: C4 2.641, C8 2.758, C22 2.649
C4: C3 2.641, H9 2.045, C21 2.627
C6: H5 2.086, C13 2.776, O15 2.297
C7: H2 2.038, C8 2.551, C10 2.723
C8: H1 2.053, C3 2.758, C7 2.551
C10: C7 2.723, C13 2.555, H18 2.052
C13: C6 2.776, C10 2.555, H14 2.045
O15: C6 2.297
C16: C19 2.633, H20 2.041, C21 2.626
C19: H12 2.042, C16 2.633, C22 2.619
C21: C4 2.627, C16 2.626, H17 2.041
C22: C3 2.649, H11 2.042, C19 2.619

Double bonds: C6=O15, C7=C8, C10=C13
Aromatic bonds: C3:C4, C3:C22, C4:C21, C16:C19, C16:C21, C19:C22

SMILES: O=C/C=C\C=C\c1ccccc1

Atoms in the order of the SMILES: O15, C6, C13, C10, C7, C8, C3, C22, C19, C16, C21, C4

atom x y z
H1 -5.522 0.162 -10.026
C2 2.772 -3.264 2.540
N3 -5.489 -0.066 -8.145
H4 -4.943 -0.805 -3.338
H5 5.525 0.741 3.772
C6 -3.646 1.150 -6.815
H7 -2.911 -0.150 0.968
C8 -1.593 1.170 0.131
H9 -0.395 5.127 0.880
C10 -3.584 0.534 -4.082
C11 4.513 -3.111 4.877
H12 3.854 -3.110 0.794
O13 -2.205 2.638 -7.819
H14 3.640 -3.999 6.516
H15 1.475 -4.851 2.388
H16 6.440 -3.798 4.689
H17 0.053 -0.915 4.539
C18 1.679 -0.660 3.292
H19 -1.535 3.446 3.664
H20 -6.531 -1.437 -7.362
H21 -0.575 2.955 -3.457
C22 -0.724 3.334 1.793
C23 4.089 -0.224 4.891
H24 2.547 1.573 -0.071
C25 -1.870 1.625 -2.581
H26 3.890 0.732 6.701
C27 1.039 1.194 1.261

Bonds of each atom but hydrogen, with their lengths:
C2: C11 2.918, H12 2.060, H15 2.055, C18 2.922
N3: H1 1.895, C6 2.578, H20 1.892
C6: N3 2.578, C10 2.802, O13 2.302
C8: H7 2.045, C22 2.864, C25 2.764, C27 2.864
C10: H4 2.048, C6 2.802, C25 2.526
C11: C2 2.918, H14 2.058, H16 2.054, C23 2.918
O13: C6 2.302
C18: C2 2.922, H17 2.065, C23 2.925, C27 2.823
C22: C8 2.864, H9 2.039, H19 2.042, C27 2.823
C23: H5 2.060, C11 2.918, C18 2.925, H26 2.057
C25: C8 2.764, C10 2.526, H21 2.053
C27: C8 2.864, C18 2.823, C22 2.823, H24 2.047

Double bonds: C6=O13, C10=C25

SMILES: NC(=O)/C=C/[C@@H]1C[C@H]1C1CCC1

Atoms in the order of the SMILES: N3, C6, O13, C10, C25, C8, C22, C27, C18, C23, C11, C2